Enthalpies of homolysis (computed, isolated molecules, 298.15 K, from a machine-learned potential, ±2 kJ/mol)

ClC1CCC1C1CC1:

{"bond": "C-Cl", "radicals_formed": "chlorine atom, [Cl] + [CH]1CCC1C1CC1", "enthalpy_of_homolysis_kj_per_mol": 369.1}
{"bond": "C-H", "radicals_formed": "ClC1CC[C]1C1CC1 + hydrogen atom, [H]", "enthalpy_of_homolysis_kj_per_mol": 401.8}
{"bond": "C-H", "radicals_formed": "Cl[C]1CCC1C1CC1 + hydrogen atom, [H]", "enthalpy_of_homolysis_kj_per_mol": 409.6}
{"bond": "C-C", "radicals_formed": "ClC1[CH]CC1 + [CH]1CC1", "enthalpy_of_homolysis_kj_per_mol": 420.5}
{"bond": "C-H", "radicals_formed": "ClC1[CH]CC1C1CC1 + hydrogen atom, [H]", "enthalpy_of_homolysis_kj_per_mol": 422.0}
{"bond": "C-H", "radicals_formed": "ClC1C[CH]C1C1CC1 + hydrogen atom, [H]", "enthalpy_of_homolysis_kj_per_mol": 423.5}
{"bond": "C-H", "radicals_formed": "ClC1CCC1[C]1CC1 + hydrogen atom, [H]", "enthalpy_of_homolysis_kj_per_mol": 443.7}
{"bond": "C-H", "radicals_formed": "ClC1CCC1C1[CH]C1 + hydrogen atom, [H]", "enthalpy_of_homolysis_kj_per_mol": 455.6}

ClC1CCC1Cc1ccccc1:

{"bond": "C-C", "radicals_formed": "ClC1[CH]CC1 + benzyl radical, [CH2]c1ccccc1", "enthalpy_of_homolysis_kj_per_mol": 334.0}
{"bond": "C-Cl", "radicals_formed": "chlorine atom, [Cl] + [CH]1CCC1Cc1ccccc1", "enthalpy_of_homolysis_kj_per_mol": 369.3}
{"bond": "C-H", "radicals_formed": "ClC1CCC1[CH]c1ccccc1 + hydrogen atom, [H]", "enthalpy_of_homolysis_kj_per_mol": 370.1}
{"bond": "C-H", "radicals_formed": "Cl[C]1CCC1Cc1ccccc1 + hydrogen atom, [H]", "enthalpy_of_homolysis_kj_per_mol": 410.0}
{"bond": "C-H", "radicals_formed": "ClC1CC[C]1Cc1ccccc1 + hydrogen atom, [H]", "enthalpy_of_homolysis_kj_per_mol": 412.3}
{"bond": "C-H", "radicals_formed": "ClC1[CH]CC1Cc1ccccc1 + hydrogen atom, [H]", "enthalpy_of_homolysis_kj_per_mol": 422.9}
{"bond": "C-H", "radicals_formed": "ClC1C[CH]C1Cc1ccccc1 + hydrogen atom, [H]", "enthalpy_of_homolysis_kj_per_mol": 424.5}
{"bond": "C-C", "radicals_formed": "[CH2]C1CCC1Cl + phenyl radical, [c]1ccccc1", "enthalpy_of_homolysis_kj_per_mol": 429.7}
{"bond": "C-H", "radicals_formed": "ClC1CCC1Cc1[c]cccc1 + hydrogen atom, [H]", "enthalpy_of_homolysis_kj_per_mol": 470.2}
{"bond": "C-H", "radicals_formed": "ClC1CCC1Cc1c[c]ccc1 + hydrogen atom, [H]", "enthalpy_of_homolysis_kj_per_mol": 471.1}
{"bond": "C-H", "radicals_formed": "ClC1CCC1Cc1cc[c]cc1 + hydrogen atom, [H]", "enthalpy_of_homolysis_kj_per_mol": 472.5}

chloromethylcyclobutane, ClCC1CCC1:

{"bond": "C-Cl", "radicals_formed": "chlorine atom, [Cl] + [CH2]C1CCC1", "enthalpy_of_homolysis_kj_per_mol": 353.2}
{"bond": "C-C", "radicals_formed": "[CH2]Cl + [CH]1CCC1", "enthalpy_of_homolysis_kj_per_mol": 376.4}
{"bond": "C-H", "radicals_formed": "Cl[CH]C1CCC1 + hydrogen atom, [H]", "enthalpy_of_homolysis_kj_per_mol": 403.4}
{"bond": "C-H", "radicals_formed": "ClC[C]1CCC1 + hydrogen atom, [H]", "enthalpy_of_homolysis_kj_per_mol": 405.5}
{"bond": "C-H", "radicals_formed": "ClCC1C[CH]C1 + hydrogen atom, [H]", "enthalpy_of_homolysis_kj_per_mol": 418.2}
{"bond": "C-H", "radicals_formed": "ClCC1[CH]CC1 + hydrogen atom, [H]", "enthalpy_of_homolysis_kj_per_mol": 419.5}

Clc1ccc(C2CCC2C2CCC2)cc1:

{"bond": "C-H", "radicals_formed": "Clc1ccc([C]2CCC2C2CCC2)cc1 + hydrogen atom, [H]", "enthalpy_of_homolysis_kj_per_mol": 364.2}
{"bond": "C-C", "radicals_formed": "Clc1ccc(C2[CH]CC2)cc1 + [CH]1CCC1", "enthalpy_of_homolysis_kj_per_mol": 386.8}
{"bond": "C-Cl", "radicals_formed": "chlorine atom, [Cl] + [c]1ccc(C2CCC2C2CCC2)cc1", "enthalpy_of_homolysis_kj_per_mol": 407.0}
{"bond": "C-H", "radicals_formed": "Clc1ccc(C2CCC2[C]2CCC2)cc1 + hydrogen atom, [H]", "enthalpy_of_homolysis_kj_per_mol": 407.3}
{"bond": "C-H", "radicals_formed": "Clc1ccc(C2CC[C]2C2CCC2)cc1 + hydrogen atom, [H]", "enthalpy_of_homolysis_kj_per_mol": 408.8}
{"bond": "C-H", "radicals_formed": "Clc1ccc(C2CCC2C2C[CH]C2)cc1 + hydrogen atom, [H]", "enthalpy_of_homolysis_kj_per_mol": 417.6}
{"bond": "C-H", "radicals_formed": "Clc1ccc(C2CCC2C2[CH]CC2)cc1 + hydrogen atom, [H]", "enthalpy_of_homolysis_kj_per_mol": 418.1}
{"bond": "C-H", "radicals_formed": "Clc1ccc(C2[CH]CC2C2CCC2)cc1 + hydrogen atom, [H]", "enthalpy_of_homolysis_kj_per_mol": 419.7}
{"bond": "C-H", "radicals_formed": "Clc1ccc(C2C[CH]C2C2CCC2)cc1 + hydrogen atom, [H]", "enthalpy_of_homolysis_kj_per_mol": 421.5}
{"bond": "C-C", "radicals_formed": "Clc1cc[c]cc1 + [CH]1CCC1C1CCC1", "enthalpy_of_homolysis_kj_per_mol": 442.6}
{"bond": "C-H", "radicals_formed": "Clc1c[c]c(C2CCC2C2CCC2)cc1 + hydrogen atom, [H]", "enthalpy_of_homolysis_kj_per_mol": 469.5}
{"bond": "C-H", "radicals_formed": "Clc1[c]cc(C2CCC2C2CCC2)cc1 + hydrogen atom, [H]", "enthalpy_of_homolysis_kj_per_mol": 477.5}

FC(F)(F)C1CCC1C(F)(F)F:

{"bond": "C-H", "radicals_formed": "FC(F)(F)C1[CH]CC1C(F)(F)F + hydrogen atom, [H]", "enthalpy_of_homolysis_kj_per_mol": 423.4}
{"bond": "C-C", "radicals_formed": "F[C](F)F + FC(F)(F)C1[CH]CC1", "enthalpy_of_homolysis_kj_per_mol": 424.0}
{"bond": "C-H", "radicals_formed": "FC(F)(F)[C]1CCC1C(F)(F)F + hydrogen atom, [H]", "enthalpy_of_homolysis_kj_per_mol": 431.6}
{"bond": "C-F", "radicals_formed": "fluorine atom, [F] + F[C](F)C1CCC1C(F)(F)F", "enthalpy_of_homolysis_kj_per_mol": 530.7}

FC(F)(F)OC1CCC1C1CC1:

{"bond": "C-H", "radicals_formed": "FC(F)(F)OC1CC[C]1C1CC1 + hydrogen atom, [H]", "enthalpy_of_homolysis_kj_per_mol": 406.3}
{"bond": "C-H", "radicals_formed": "FC(F)(F)O[C]1CCC1C1CC1 + hydrogen atom, [H]", "enthalpy_of_homolysis_kj_per_mol": 418.8}
{"bond": "C-H", "radicals_formed": "FC(F)(F)OC1C[CH]C1C1CC1 + hydrogen atom, [H]", "enthalpy_of_homolysis_kj_per_mol": 423.8}
{"bond": "C-C", "radicals_formed": "FC(F)(F)OC1[CH]CC1 + [CH]1CC1", "enthalpy_of_homolysis_kj_per_mol": 424.1}
{"bond": "C-H", "radicals_formed": "FC(F)(F)OC1[CH]CC1C1CC1 + hydrogen atom, [H]", "enthalpy_of_homolysis_kj_per_mol": 426.0}
{"bond": "C-O", "radicals_formed": "F[C](F)F + [O]C1CCC1C1CC1", "enthalpy_of_homolysis_kj_per_mol": 428.4}
{"bond": "C-O", "radicals_formed": "[O]C(F)(F)F + [CH]1CCC1C1CC1", "enthalpy_of_homolysis_kj_per_mol": 432.7}
{"bond": "C-H", "radicals_formed": "FC(F)(F)OC1CCC1[C]1CC1 + hydrogen atom, [H]", "enthalpy_of_homolysis_kj_per_mol": 444.6}
{"bond": "C-H", "radicals_formed": "FC(F)(F)OC1CCC1C1[CH]C1 + hydrogen atom, [H]", "enthalpy_of_homolysis_kj_per_mol": 455.9}
{"bond": "C-F", "radicals_formed": "fluorine atom, [F] + F[C](F)OC1CCC1C1CC1", "enthalpy_of_homolysis_kj_per_mol": 536.2}

(4-(trifluoromethyl)phenyl)cyclobutane, FC(F)(F)c1ccc(C2CCC2)cc1:

{"bond": "C-H", "radicals_formed": "FC(F)(F)c1ccc([C]2CCC2)cc1 + hydrogen atom, [H]", "enthalpy_of_homolysis_kj_per_mol": 359.0}
{"bond": "C-H", "radicals_formed": "FC(F)(F)c1ccc(C2C[CH]C2)cc1 + hydrogen atom, [H]", "enthalpy_of_homolysis_kj_per_mol": 419.3}
{"bond": "C-H", "radicals_formed": "FC(F)(F)c1ccc(C2[CH]CC2)cc1 + hydrogen atom, [H]", "enthalpy_of_homolysis_kj_per_mol": 419.4}
{"bond": "C-C", "radicals_formed": "FC(F)(F)c1cc[c]cc1 + [CH]1CCC1", "enthalpy_of_homolysis_kj_per_mol": 437.4}
{"bond": "C-C", "radicals_formed": "F[C](F)F + [c]1ccc(C2CCC2)cc1", "enthalpy_of_homolysis_kj_per_mol": 465.2}
{"bond": "C-H", "radicals_formed": "FC(F)(F)c1c[c]c(C2CCC2)cc1 + hydrogen atom, [H]", "enthalpy_of_homolysis_kj_per_mol": 473.4}
{"bond": "C-H", "radicals_formed": "FC(F)(F)c1[c]cc(C2CCC2)cc1 + hydrogen atom, [H]", "enthalpy_of_homolysis_kj_per_mol": 476.5}
{"bond": "C-F", "radicals_formed": "fluorine atom, [F] + F[C](F)c1ccc(C2CCC2)cc1", "enthalpy_of_homolysis_kj_per_mol": 499.9}

FC(F)(F)c1ccc(C2CCC2C(F)(F)F)cc1:

{"bond": "C-H", "radicals_formed": "FC(F)(F)c1ccc([C]2CCC2C(F)(F)F)cc1 + hydrogen atom, [H]", "enthalpy_of_homolysis_kj_per_mol": 364.9}
{"bond": "C-H", "radicals_formed": "FC(F)(F)c1ccc(C2[CH]CC2C(F)(F)F)cc1 + hydrogen atom, [H]", "enthalpy_of_homolysis_kj_per_mol": 420.4}
{"bond": "C-H", "radicals_formed": "FC(F)(F)c1ccc(C2C[CH]C2C(F)(F)F)cc1 + hydrogen atom, [H]", "enthalpy_of_homolysis_kj_per_mol": 423.8}
{"bond": "C-C", "radicals_formed": "FC(F)(F)c1ccc(C2[CH]CC2)cc1 + F[C](F)F", "enthalpy_of_homolysis_kj_per_mol": 427.5}
{"bond": "C-H", "radicals_formed": "FC(F)(F)[C]1CCC1c1ccc(C(F)(F)F)cc1 + hydrogen atom, [H]", "enthalpy_of_homolysis_kj_per_mol": 428.1}
{"bond": "C-C", "radicals_formed": "FC(F)(F)c1cc[c]cc1 + FC(F)(F)C1[CH]CC1", "enthalpy_of_homolysis_kj_per_mol": 438.3}
{"bond": "C-C", "radicals_formed": "F[C](F)F + FC(F)(F)C1CCC1c1cc[c]cc1", "enthalpy_of_homolysis_kj_per_mol": 463.7}
{"bond": "C-H", "radicals_formed": "FC(F)(F)c1c[c]c(C2CCC2C(F)(F)F)cc1 + hydrogen atom, [H]", "enthalpy_of_homolysis_kj_per_mol": 473.8}
{"bond": "C-H", "radicals_formed": "FC(F)(F)c1[c]cc(C2CCC2C(F)(F)F)cc1 + hydrogen atom, [H]", "enthalpy_of_homolysis_kj_per_mol": 477.8}
{"bond": "C-F", "radicals_formed": "fluorine atom, [F] + F[C](F)c1ccc(C2CCC2C(F)(F)F)cc1", "enthalpy_of_homolysis_kj_per_mol": 498.5}
{"bond": "C-F", "radicals_formed": "F[C](F)C1CCC1c1ccc(C(F)(F)F)cc1 + fluorine atom, [F]", "enthalpy_of_homolysis_kj_per_mol": 530.9}